**Reaction thermochemistry (computed, isolated molecules, 298.15 K, machine-learned potential, ±3 kJ/mol)**

reaction: reaction enthalpy (kJ/mol) | ΔG (kJ/mol) | log10 K
CCc1cccc(C(N)Cl)c1Br + hydrogen chloride (Cl) → CCc1cccc(CN)c1Br + chlorine (ClCl): 133.9 | 131.4 | -23.0
CCc1cc(Cl)cc(CN)c1Br + hydrogen chloride (Cl) → CCc1cccc(CN)c1Br + chlorine (ClCl): 122.1 | 120.2 | -21.1
CCc1c([N+](=O)[O-])ccc(CN)c1Br + water (O) → CCc1cccc(CN)c1Br + nitric acid (O[N+](=O)[O-]): 111.0 | 103.7 | -18.2
CCc1ccc(Cl)c(CN)c1Br + hydrogen chloride (Cl) → CCc1cccc(CN)c1Br + chlorine (ClCl): 118.5 | 117.1 | -20.5
CCc1ccc([N+](=O)[O-])c(CN)c1Br + water (O) → CCc1cccc(CN)c1Br + nitric acid (O[N+](=O)[O-]): 113.6 | 106.2 | -18.6
ethane (CC) + Cc1cccc(CN)c1Br → CCc1cccc(CN)c1Br + methane (C): -9.7 | -5.4 | 0.9
CCc1cccc(C)c1Br + methylamine (CN) → CCc1cccc(CN)c1Br + methane (C): -17.1 | -8.1 | 1.4
CCc1cccc(CN)c1Cl + hydrogen bromide (Br) → CCc1cccc(CN)c1Br + hydrogen chloride (Cl): -4.2 | -3.9 | 0.7
CCc1c(Cl)ccc(CN)c1O + hydrogen chloride (Cl) → CCc1cccc(CN)c1O + chlorine (ClCl): 125.2 | 122.7 | -21.5
CCc1cccc(C(N)Cl)c1O + hydrogen chloride (Cl) → CCc1cccc(CN)c1O + chlorine (ClCl): 133.2 | 129.8 | -22.7
ethane (CC) + Cc1cccc(CN)c1O → CCc1cccc(CN)c1O + methane (C): -10.1 | -5.9 | 1.0
CC(Cl)c1cccc(CN)c1O + hydrogen chloride (Cl) → CCc1cccc(CN)c1O + chlorine (ClCl): 126.6 | 122.8 | -21.5
CCc1c([N+](=O)[O-])ccc(CN)c1O + water (O) → CCc1cccc(CN)c1O + nitric acid (O[N+](=O)[O-]): 119.8 | 112.5 | -19.7
CCc1ccc(Cl)c(CN)c1O + hydrogen chloride (Cl) → CCc1cccc(CN)c1O + chlorine (ClCl): 122.8 | 120.6 | -21.1
CCc1ccc([N+](=O)[O-])c(CN)c1O + water (O) → CCc1cccc(CN)c1O + nitric acid (O[N+](=O)[O-]): 118.5 | 112.6 | -19.7